**Bond lengths and angles (calculated, isolated molecules, atoms numbered as in the SMILES, hydrogens last)**

C#CC[C@H](F)Cc1cccs1

bond: length (Å)
- C1#C2: 1.205
- C2-C3: 1.460
- C3-C4: 1.521
- C4-F5: 1.392
- C4-C6: 1.521
- C6-C7: 1.496
- C7:C8: 1.369
- C8:C9: 1.422
- C9:C10: 1.365
- C10:S11: 1.711
- S11:C7: 1.720
- C1-H12: 1.062
- C3-H13: 1.089
- C3-H14: 1.091
- C4-H15: 1.091
- C6-H16: 1.090
- C6-H17: 1.090
- C8-H18: 1.080
- C9-H19: 1.079
- C10-H20: 1.077

angle: value (degrees)
- C1-C2-C3: 178.2
- C2-C3-C4: 111.5
- C3-C4-F5: 107.1
- C3-C4-C6: 114.4
- F5-C4-C6: 108.8
- C4-C6-C7: 114.2
- C6-C7-C8: 127.3
- C6-C7-S11: 122.0
- C8-C7-S11: 110.7
- C7-C8-C9: 113.1
- C8-C9-C10: 112.2
- C9-C10-S11: 111.6
- C10-S11-C7: 92.3

C#CCC[C@H](F)C(F)(F)F

bond: length (Å)
- C1#C2: 1.205
- C2-C3: 1.462
- C3-C4: 1.530
- C4-C5: 1.510
- C5-F6: 1.380
- C5-C7: 1.518
- C7-F8: 1.337
- C7-F9: 1.330
- C7-F10: 1.333
- C1-H11: 1.062
- C3-H12: 1.089
- C3-H13: 1.090
- C4-H14: 1.090
- C4-H15: 1.089
- C5-H16: 1.091

angle: value (degrees)
- C1-C2-C3: 177.8
- C2-C3-C4: 112.2
- C3-C4-C5: 111.5
- C4-C5-F6: 109.7
- C4-C5-C7: 112.6
- F6-C5-C7: 107.1
- C5-C7-F8: 109.7
- C5-C7-F9: 111.3
- C5-C7-F10: 112.0
- F8-C7-F9: 107.9
- F8-C7-F10: 107.9
- F9-C7-F10: 107.8

C#CCC[C@H](F)c1ccc(Cl)cc1

bond: length (Å)
- C1#C2: 1.206
- C2-C3: 1.463
- C3-C4: 1.530
- C4-C5: 1.519
- C5-F6: 1.394
- C5-C7: 1.501
- C7:C8: 1.392
- C8:C9: 1.391
- C9:C10: 1.387
- C10-Cl11: 1.731
- C10:C12: 1.390
- C12:C13: 1.388
- C13:C7: 1.394
- C1-H14: 1.062
- C3-H15: 1.090
- C3-H16: 1.091
- C4-H17: 1.090
- C4-H18: 1.091
- C5-H19: 1.090
- C8-H20: 1.083
- C9-H21: 1.080
- C12-H22: 1.080
- C13-H23: 1.081

angle: value (degrees)
- C1-C2-C3: 178.6
- C2-C3-C4: 112.7
- C3-C4-C5: 113.0
- C4-C5-F6: 107.1
- C4-C5-C7: 113.1
- F6-C5-C7: 109.3
- C5-C7-C8: 120.3
- C5-C7-C13: 120.3
- C8-C7-C13: 119.3
- C7-C8-C9: 120.7
- C8-C9-C10: 119.0
- C9-C10-Cl11: 119.5
- C9-C10-C12: 121.2
- Cl11-C10-C12: 119.3